Computed geometry (gas phase, Å, at the energy minimum)

30
C12H14O3S
C -0.53 -0.86 -3.36
O 0.07 -2.58 5.23
H -0.53 0.88 4.68
H -0.11 2.65 -1.84
H 2.06 0.29 4.43
H 2.57 -1.44 4.47
C -0.60 1.52 -3.59
C 0.71 -0.21 0.82
H -0.65 -1.85 -3.78
C -0.84 -0.16 4.72
H -1.43 1.05 -6.04
O 1.38 -0.95 2.91
C -0.22 1.66 -2.26
C 0.01 0.54 -1.46
C 1.76 -0.75 4.26
C 1.09 0.16 2.19
C -1.15 0.10 -5.60
C -0.15 -0.73 -2.03
H -1.99 -0.59 -5.70
H -1.05 -0.54 3.72
H -1.71 -0.29 5.36
H 0.45 1.77 0.27
C -0.76 0.26 -4.16
S 0.45 -1.16 5.45
C 0.40 0.74 -0.07
H -0.32 -0.31 -6.18
O 1.15 1.28 2.63
H 0.71 -1.27 0.59
H -0.77 2.40 -4.20
H 0.01 -1.62 -1.44
SMILES: Cc1ccc(/C=C/C(=O)OC[S@@](C)=O)cc1

29
C11H13BO4
H -0.47 -1.67 -2.03
H -3.29 -0.36 2.51
O 1.42 -0.33 -1.49
H 2.74 0.74 -1.76
O 3.62 1.15 -1.69
C -0.64 -1.91 -0.98
H -1.15 0.62 -1.83
O 0.64 -2.09 -0.33
H -1.94 -2.09 1.38
C 2.82 -1.47 0.11
C -3.79 2.18 1.69
H -4.59 1.74 2.28
H -1.10 -2.89 -0.90
C 3.97 -0.77 0.05
C -1.63 0.40 -0.88
O 5.67 0.90 -0.57
H -3.16 2.76 2.36
B 4.39 0.49 -0.80
C -2.39 1.37 -0.25
C -2.82 -0.14 1.56
C -1.46 -0.85 -0.31
H 4.75 -1.14 0.71
H -2.52 2.34 -0.71
H -4.24 2.87 0.97
C -2.99 1.12 0.98
C -2.06 -1.12 0.92
C 1.59 -1.20 -0.66
H 2.74 -2.32 0.78
H 5.88 1.67 -1.11
SMILES: Cc1ccc(COC(=O)/C=C\B(O)O)cc1

25
C11H11BrO2
C 1.87 0.24 -1.93
Br 3.64 -2.56 -4.50
C -1.05 0.88 -0.08
O 0.98 0.77 -2.55
C 0.23 0.37 1.88
H -0.81 -0.65 3.45
C 0.16 0.93 0.60
H 1.11 2.29 -0.76
H 2.03 1.97 0.73
C -0.88 -0.22 2.46
H 3.52 -1.22 -1.82
H -3.10 0.26 -0.04
C 2.58 -1.23 -3.71
O 2.20 0.53 -0.67
C 2.75 -0.82 -2.46
C -2.10 -0.27 1.78
H -3.86 -0.14 3.01
C -2.17 0.29 0.50
C 1.38 1.54 -0.03
C -3.31 -0.88 2.42
H -3.03 -1.69 3.09
H -1.11 1.29 -1.08
H -3.99 -1.27 1.67
H 1.17 0.40 2.42
H 1.81 -0.83 -4.35
SMILES: Cc1ccc(COC(=O)/C=C/Br)cc1

28
C12H12O4
C 0.46 1.77 1.02
O 0.78 1.06 1.94
O -2.60 4.82 1.38
H 0.37 -3.55 0.60
H -0.79 3.41 0.20
C 0.17 -3.06 -1.48
C 0.55 -2.80 -0.16
C 1.00 -0.87 -2.09
C -0.50 -4.36 -1.85
H -1.58 -4.29 -1.71
C -2.25 4.12 2.30
H -0.13 -5.18 -1.23
H -0.32 -4.61 -2.89
C 0.41 -2.08 -2.44
H 2.60 1.08 -1.23
C 2.00 0.69 -0.41
O -2.78 4.22 3.53
H 2.60 0.61 0.49
H 1.19 -0.13 -2.86
H 0.14 -2.27 -3.47
C 1.37 -0.62 -0.77
H 1.41 -1.40 1.22
H -1.01 2.49 3.12
O 1.00 1.72 -0.21
H -3.43 4.93 3.50
C 1.14 -1.59 0.19
C -1.22 3.06 2.23
C -0.57 2.83 1.09
SMILES: Cc1ccc(COC(=O)/C=C/C(=O)O)cc1